**Calculated electron affinities of radicals (gas phase, 298.15 K, from a machine-learned potential, ±0.6 kcal/mol)**

radical	anion	electron affinity (kcal/mol)
C#Cc1nc2ccc(C([CH2])=O)cc2[nH]1	C#Cc1nc2ccc(C([CH2-])=O)cc2[nH]1	51.1
CC(C)C[Si](C)(C)CN(C)COC1=C(F)N=N[N]1	CC(C)C[Si](C)(C)CN(C)COc1[n-]nnc1F	76.7
C#CC1=Nc2ccc(C(C)=O)cc2[N]1	C#Cc1nc2ccc(C(C)=O)cc2[n-]1	86.1
[O]C(=O)c1cccc(C(=O)O)c1	O=C([O-])c1cccc(C(=O)O)c1	88.8
[C]#Cc1nc2ccc(C(C)=O)cc2[nH]1	[C-]#Cc1nc2ccc(C(C)=O)cc2[nH]1	89.7